Calculated bond lengths and angles of C=CCC[C@@H](C)CN (isolated molecules, atoms numbered as in the SMILES, hydrogens last):

bond,length (Å)
C1=C2,1.332
C2-C3,1.496
C3-C4,1.531
C4-C5,1.527
C5-C6,1.523
C5-C7,1.524
C7-N8,1.463

angle,value (degrees)
C1-C2-C3,124.9
C2-C3-C4,112.4
C3-C4-C5,114.6
C4-C5-C6,111.9
C4-C5-C7,110.7
C6-C5-C7,109.5
C5-C7-N8,112.0